**Tautomeric equilibria (calculated, isolated molecules, 298.15 K, ±0.4 kcal/mol)**

| tautomer A | tautomer B | ΔH (A to B) (kcal/mol) | ΔG (A to B) (kcal/mol) |
| --- | --- | --- | --- |
| CCOC(O)=NCN | CCOC(=O)NCN | -17.5 | -18.3 |
| OCC=C(O)S | OCCC(O)=S | -14.0 | -13.3 |
| O=C(S)CCO | OCCC(O)=S | 3.9 | 4.3 |
| CC(C)C(=CO)CS | CC(C)C(C=O)CS | -6.4 | -6.5 |
| CSC1=NCC(=O)C=N1 | CSc1ncc(O)cn1 | -18.0 | -17.6 |
| CN(C)C=CC=C(N)O | CN(C)C=CCC(N)=O | -15.0 | -16.6 |
| CN(C)C=CCC(=N)O | CN(C)C=CCC(N)=O | -11.1 | -11.6 |
| N#CCCCC(=N)O | N#CCCCC(N)=O | -12.5 | -13.0 |
| N#CCCC=C(N)O | N#CCCCC(N)=O | -24.4 | -24.5 |